Calculated bond dissociation enthalpy by substituent (gas phase, 298.15 K, ±0.03 eV)

substituent	molecule	product	bond dissociation enthalpy (eV)
H	COCOC	CO[CH]OC + [H]	4.211
trimethylsilyl	COCOC[Si](C)(C)C	CO[CH]OC[Si](C)(C)C + [H]	4.212
tert-butyl	COCOCC(C)(C)C	CO[CH]OCC(C)(C)C + [H]	4.214
chloromethyl	COCOCCCl	CO[CH]OCCCl + [H]	4.215
propargyl	C#CCCOCOC	C#CCCO[CH]OC + [H]	4.215
phenoxy	COCOCOc1ccccc1	CO[CH]OCOc1ccccc1 + [H]	4.215
4-nitrophenyl	COCOCc1ccc([N+](=O)[O-])cc1	CO[CH]OCc1ccc([N+](=O)[O-])cc1 + [H]	4.217
silyl	COCOC[SiH3]	CO[CH]OC[SiH3] + [H]	4.218
vinyl	C=CCOCOC	C=CCO[CH]OC + [H]	4.223
amino	COCOCN	CO[CH]OCN + [H]	4.226
dimethylphosphino	COCOCP(C)C	CO[CH]OCP(C)C + [H]	4.227
oxiranyl	COCOCC1CO1	CO[CH]OCC1CO1 + [H]	4.231
4-methoxyphenyl	COCOCc1ccc(OC)cc1	CO[CH]OCc1ccc(OC)cc1 + [H]	4.235
propynyl	CC#CCOCOC	CC#CCO[CH]OC + [H]	4.235
methoxymethyl	COCCOCOC	CO[CH]OCCOC + [H]	4.242
carboxy	COCOCC(=O)O	CO[CH]OCC(=O)O + [H]	4.246
acetoxy	COCOCOC(C)=O	CO[CH]OCOC(C)=O + [H]	4.251
benzyl	COCOCCc1ccccc1	CO[CH]OCCc1ccccc1 + [H]	4.254
methylsulfinyl	COCOCS(C)=O	CO[CH]OCS(C)=O + [H]	4.273
fluoro	COCOCF	CO[CH]OCF + [H]	4.284

substituent	molecule	product	bond dissociation enthalpy (eV)
tert-butyl	CC(C)(C)c1ccnc(C(C)(C)C)n1	CC(C)(C)c1c[c]nc(C(C)(C)C)n1 + [H]	4.532
cyclopropyl	CC(C)(C)c1nccc(C2CC2)n1	CC(C)(C)c1n[c]cc(C2CC2)n1 + [H]	4.591
isopropyl	CC(C)c1ccnc(C(C)(C)C)n1	CC(C)c1c[c]nc(C(C)(C)C)n1 + [H]	4.593
benzyl	CC(C)(C)c1nccc(Cc2ccccc2)n1	CC(C)(C)c1n[c]cc(Cc2ccccc2)n1 + [H]	4.597
ethynyl	C#Cc1ccnc(C(C)(C)C)n1	C#Cc1c[c]nc(C(C)(C)C)n1 + [H]	4.603
dimethylamino	CN(C)c1ccnc(C(C)(C)C)n1	CN(C)c1c[c]nc(C(C)(C)C)n1 + [H]	4.604
acetyl	CC(=O)c1ccnc(C(C)(C)C)n1	CC(=O)c1c[c]nc(C(C)(C)C)n1 + [H]	4.608
formyl	CC(C)(C)c1nccc(C=O)n1	CC(C)(C)c1n[c]cc(C=O)n1 + [H]	4.613
cyano	CC(C)(C)c1nccc(C#N)n1	CC(C)(C)c1n[c]cc(C#N)n1 + [H]	4.617
bromo	CC(C)(C)c1nccc(Br)n1	CC(C)(C)c1n[c]cc(Br)n1 + [H]	4.618
methylthio	CSc1ccnc(C(C)(C)C)n1	CSc1c[c]nc(C(C)(C)C)n1 + [H]	4.619
carbamoyl	CC(C)(C)c1nccc(C(N)=O)n1	CC(C)(C)c1n[c]cc(C(N)=O)n1 + [H]	4.620
hydroxymethyl	CC(C)(C)c1nccc(CO)n1	CC(C)(C)c1n[c]cc(CO)n1 + [H]	4.621
acetamido	CC(=O)Nc1ccnc(C(C)(C)C)n1	CC(=O)Nc1c[c]nc(C(C)(C)C)n1 + [H]	4.623
trifluoromethyl	CC(C)(C)c1nccc(C(F)(F)F)n1	CC(C)(C)c1n[c]cc(C(F)(F)F)n1 + [H]	4.627
amino	CC(C)(C)c1nccc(N)n1	CC(C)(C)c1n[c]cc(N)n1 + [H]	4.627
carboxy	CC(C)(C)c1nccc(C(=O)O)n1	CC(C)(C)c1n[c]cc(C(=O)O)n1 + [H]	4.637
nitro	CC(C)(C)c1nccc([N+](=O)[O-])n1	CC(C)(C)c1n[c]cc([N+](=O)[O-])n1 + [H]	4.641
fluoro	CC(C)(C)c1nccc(F)n1	CC(C)(C)c1n[c]cc(F)n1 + [H]	4.643
hydroxy	CC(C)(C)c1nccc(O)n1	CC(C)(C)c1n[c]cc(O)n1 + [H]	4.645

substituent	molecule	product	bond dissociation enthalpy (eV)
2-furyl	BrCCCc1ccco1	[CH2]CBr + [CH2]c1ccco1	3.188
4-nitrophenyl	O=[N+]([O-])c1ccc(CCCBr)cc1	[CH2]c1ccc([N+](=O)[O-])cc1 + [CH2]CBr	3.286
4-chlorophenyl	Clc1ccc(CCCBr)cc1	[CH2]c1ccc(Cl)cc1 + [CH2]CBr	3.303
phenyl	BrCCCc1ccccc1	[CH2]CBr + [CH2]c1ccccc1	3.315
propynyl	CC#CCCCBr	[CH2]C#CC + [CH2]CBr	3.327
ethynyl	C#CCCCBr	C#C[CH2] + [CH2]CBr	3.343
cyano	N#CCCCBr	[CH2]C#N + [CH2]CBr	3.525
carboxy	O=C(O)CCCBr	[CH2]C(=O)O + [CH2]CBr	3.677
cyclopropyl	BrCCCC1CC1	[CH2]CBr + [CH2]C1CC1	3.686
carbamoyl	NC(=O)CCCBr	[CH2]C(N)=O + [CH2]CBr	3.713
tert-butyl	CC(C)(C)CCCBr	[CH2]C(C)(C)C + [CH2]CBr	3.775
ethyl	CCCCCBr	[CH2]CC + [CH2]CBr	3.779
chloromethyl	ClCCCCBr	[CH2]CCl + [CH2]CBr	3.800
carboxymethyl	O=C(O)CCCCBr	[CH2]CC(=O)O + [CH2]CBr	3.808
nitro	O=[N+]([O-])CCCBr	[CH2][N+](=O)[O-] + [CH2]CBr	3.819
bromo	BrCCCBr	[CH2]Br + [CH2]CBr	3.822
methoxymethyl	COCCCCBr	[CH2]COC + [CH2]CBr	3.842
cyanomethyl	N#CCCCCBr	[CH2]CC#N + [CH2]CBr	3.860
difluoromethyl	FC(F)CCCBr	[CH2]C(F)F + [CH2]CBr	3.888
methylsulfonyl	CS(=O)(=O)CCCBr	[CH2]S(C)(=O)=O + [CH2]CBr	3.934